Enthalpies of homolysis (computed, isolated molecules, 298.15 K, some bonds left out, ±0.5 kcal/mol):

CC(O[N+](=O)[O-])OC(F)(F)F

| bond | radicals formed | enthalpy of homolysis (kcal/mol) |
| --- | --- | --- |
| C-F | CC(O[C](F)F)O[N+](=O)[O-] + [F] (fluorine atom) | 127.1 |
| C-H | [CH2]C(O[N+](=O)[O-])OC(F)(F)F + [H] (hydrogen atom) | 104.8 |
| C-O | CC([O])O[N+](=O)[O-] + F[C](F)F | 100.6 |
| C-O | C[CH]OC(F)(F)F + [O][N+](=O)[O-] | 83.0 |
| N-O | CC([O])OC(F)(F)F + O=[N+][O-] | 37.0 |

CC(O[N+](=O)[O-])[N+](=O)[O-]

| bond | radicals formed | enthalpy of homolysis (kcal/mol) |
| --- | --- | --- |
| C-H | [CH2]C(O[N+](=O)[O-])[N+](=O)[O-] + [H] (hydrogen atom) | 104.1 |
| C-O | C[CH][N+](=O)[O-] + [O][N+](=O)[O-] | 77.2 |
| N-O | CC([O])[N+](=O)[O-] + O=[N+][O-] | 38.6 |